## Conformers, computed (gas phase, atoms numbered as in the SMILES, hydrogens last, ±0.1 kcal/mol)

### CNc1cccc(Nc2cc(C)cc(N(C)[Si](C)(C)C)n2)c1

| conformer | shape | energy above the lowest (kcal/mol) |
| --- | --- | --- |
| 1 | C1-N2-C3-C4 -165°; C6-C7-N8-C9 -152°; C7-N8-C9-C10 19°; C13-C14-N15-C16 0°; C14-N15-Si17-C18 -65° | 0.00 |
| 2 | C1-N2-C3-C4 -18°; C6-C7-N8-C9 -145°; C7-N8-C9-C10 10°; C13-C14-N15-C16 0°; C14-N15-Si17-C18 -65° | 0.17 |
| 3 | C1-N2-C3-C4 -17°; C6-C7-N8-C9 150°; C7-N8-C9-C10 -15°; C13-C14-N15-C16 0°; C14-N15-Si17-C18 65° | 0.31 |
| 4 | C1-N2-C3-C4 165°; C6-C7-N8-C9 32°; C7-N8-C9-C10 12°; C13-C14-N15-C16 -176°; C14-N15-Si17-C18 57° | 3.50 |
| 5 | C1-N2-C3-C4 -164°; C6-C7-N8-C9 21°; C7-N8-C9-C10 25°; C13-C14-N15-C16 3°; C14-N15-Si17-C18 6° | 3.92 |

### CNc1cccc(O)c1B(O)OP(C)C

| conformer | shape | energy above the lowest (kcal/mol) |
| --- | --- | --- |
| 1 | C1-N2-C3-C4 -8°; C6-C7-O8-H23 -179°; C7-C9-B10-O11 176°; C9-B10-O11-H24 -179°; C9-B10-O12-P13 -180°; hydrogen bond N2-H···O11 1.90 Å; hydrogen bond O8-H···O12 1.75 Å | 0.00 |
| 2 | C1-N2-C3-C4 -12°; C6-C7-O8-H23 -179°; C7-C9-B10-O11 -4°; C9-B10-O11-H24 179°; C9-B10-O12-P13 -180°; hydrogen bond N2-H···O12 1.92 Å; hydrogen bond O8-H···O11 1.75 Å | 0.42 |
| 3 | C1-N2-C3-C4 -3°; C6-C7-O8-H23 0°; C7-C9-B10-O11 -3°; C9-B10-O11-H24 2°; C9-B10-O12-P13 -172°; hydrogen bond N2-H···O12 1.88 Å | 0.74 |
| 4 | C1-N2-C3-C4 13°; C6-C7-O8-H23 6°; C7-C9-B10-O11 -135°; C9-B10-O11-H24 -177°; C9-B10-O12-P13 12°; hydrogen bond N2-H···O11 2.08 Å | 5.36 |